Calculated conformers (isolated molecules, atoms numbered as in the SMILES, hydrogens last, machine-learned potential, ±0.4 kJ/mol)

**CP(C)/N=C\C=C\C(N)=O**

conformer: shape | energy above the lowest (kJ/mol)
1: C1-P2-N4-C5 70°; N4-C5-C6-C7 -173°; C6-C7-C8-N9 177°; C7-C8-N9-H20 -9° | 0.0
2: C1-P2-N4-C5 -177°; N4-C5-C6-C7 175°; C6-C7-C8-N9 -21°; C7-C8-N9-H20 -22° | 3.6
3: C1-P2-N4-C5 -159°; N4-C5-C6-C7 -28°; C6-C7-C8-N9 178°; C7-C8-N9-H20 -176° | 9.8
4: C1-P2-N4-C5 156°; N4-C5-C6-C7 28°; C6-C7-C8-N9 -29°; C7-C8-N9-H20 -23° | 17.8

**CCOc1ccc2c(c1)c(C(N)=O)cn2C(F)(F)F**

1: C1-C2-O3-C4 -179°; C2-O3-C4-C5 180°; C8-C10-C11-N12 -168°; C10-C11-N12-H28 172°; C14-N15-C16-F17 -2° | 0.0
2: C1-C2-O3-C4 -179°; C2-O3-C4-C5 178°; C8-C10-C11-N12 -18°; C10-C11-N12-H28 -24°; C14-N15-C16-F17 -126° | 2.9
3: C1-C2-O3-C4 -79°; C2-O3-C4-C5 178°; C8-C10-C11-N12 168°; C10-C11-N12-H28 -25°; C14-N15-C16-F17 -117° | 4.7
4: C1-C2-O3-C4 178°; C2-O3-C4-C5 2°; C8-C10-C11-N12 -16°; C10-C11-N12-H28 -22°; C14-N15-C16-F17 0° | 5.9
5: C1-C2-O3-C4 -179°; C2-O3-C4-C5 -1°; C8-C10-C11-N12 166°; C10-C11-N12-H28 -172°; C14-N15-C16-F17 3° | 7.6

**COC(=O)c1nc(Cl)c[nH]1**

1: C1-O2-C3-O4 0°; O2-C3-C5-N6 -1° | 0.0
2: C1-O2-C3-O4 0°; O2-C3-C5-N6 -179° | 8.7
3: C1-O2-C3-O4 -180°; O2-C3-C5-N6 0° | 21.7

**CP(C)[C@H]1C=COC1**

conformer: shape; energy above the lowest (kJ/mol)
1: C1-P2-C4-C5 -48°; 0.0
2: C1-P2-C4-C5 -174°; 0.9
3: C1-P2-C4-C5 68°; 2.8

**CP(C)[C@](N)(O)Cc1ccc([N+](=O)[O-])cc1**

conformer: shape | energy above the lowest (kJ/mol)
1: C1-P2-C4-N5 174°; P2-C4-N5-H23 45°; P2-C4-O6-H25 81°; P2-C4-C7-C8 -168°; C4-C7-C8-C9 -80° | 0.0
2: C1-P2-C4-N5 44°; P2-C4-N5-H23 -65°; P2-C4-O6-H25 -43°; P2-C4-C7-C8 -180°; C4-C7-C8-C9 -82° | 3.2
3: C1-P2-C4-N5 -55°; P2-C4-N5-H23 178°; P2-C4-O6-H25 -52°; P2-C4-C7-C8 62°; C4-C7-C8-C9 -96° | 3.5
4: C1-P2-C4-N5 58°; P2-C4-N5-H23 165°; P2-C4-O6-H25 76°; P2-C4-C7-C8 59°; C4-C7-C8-C9 -109° | 5.4